## Conformers of O=S(=O)(N[C@H]1C[C@@H]2CCC[C@@H]2C1)c1cnc2cnncc2c1, computed (isolated molecules, atoms numbered as in the SMILES, hydrogens last, machine-learned potential, ±0.004 eV)

{"conformer": "1", "shape": "O1-S2-N4-C5 -175°; S2-N4-C5-C6 101°; O1-S2-C13-C14 37°", "energy_above_the_lowest_ev": 0.000}
{"conformer": "2", "shape": "O1-S2-N4-C5 -29°; S2-N4-C5-C6 84°; O1-S2-C13-C14 -179°", "energy_above_the_lowest_ev": 0.023}
{"conformer": "3", "shape": "O1-S2-N4-C5 -25°; S2-N4-C5-C6 87°; O1-S2-C13-C14 -176°", "energy_above_the_lowest_ev": 0.023}
{"conformer": "4", "shape": "O1-S2-N4-C5 24°; S2-N4-C5-C6 163°; O1-S2-C13-C14 176°", "energy_above_the_lowest_ev": 0.033}
{"conformer": "5", "shape": "O1-S2-N4-C5 158°; S2-N4-C5-C6 157°; O1-S2-C13-C14 -159°", "energy_above_the_lowest_ev": 0.052}